Calculated positions (Å) and forces (eV/Å, ±0.009), one bond to hydrogen stretched or pressed. Atoms in the order of the SMILES, hydrogens last

molecule,bond,relaxed length (Å),length (Å),"force on H, away from its neighbour (eV/Å)",energy above the relaxed shape (eV)
CC(C)(C)C(=O)C(=O)C(C)(C)C,C1–H14,1.091,1.309,-3.901,0.521
CS(=O)(=O)C=C=CC(F)(F)F,C5–H15,1.081,1.406,-4.745,1.042

# CC(C)(C)C(=O)C(=O)C(C)(C)C

30
positions, forces
C 0.185 0.950 2.828 1.616 2.332 1.620
C 0.974 0.654 1.544 0.153 0.241 0.192
C 1.046 1.910 0.674 -0.027 -0.014 -0.021
C 2.380 0.182 1.903 -0.006 -0.017 -0.024
C 0.259 -0.469 0.805 -0.059 -0.049 0.007
O 0.560 -1.638 0.927 0.003 0.016 -0.002
C -0.956 -0.127 -0.074 0.021 -0.016 -0.049
O -1.841 0.541 0.417 -0.005 0.016 0.030
C -1.034 -0.706 -1.482 -0.004 0.006 0.044
C 0.348 -0.712 -2.136 0.007 -0.031 -0.040
C -1.571 -2.140 -1.372 0.032 -0.022 -0.005
C -2.000 0.142 -2.302 -0.027 -0.011 -0.006
H 0.125 0.059 3.452 0.105 0.124 0.120
H 0.806 1.884 3.503 -1.869 -2.782 -1.996
H -0.824 1.287 2.602 0.072 0.173 0.093
H 1.597 2.684 1.208 -0.001 -0.012 0.015
H 0.055 2.299 0.445 0.020 -0.004 0.003
H 1.572 1.714 -0.262 -0.003 -0.009 -0.011
H 2.893 0.967 2.458 -0.020 0.001 -0.003
H 2.344 -0.717 2.515 0.007 0.006 -0.002
H 2.959 -0.042 1.007 -0.005 -0.007 0.001
H 1.045 -1.353 -1.599 0.000 0.000 0.004
H 0.765 0.294 -2.192 0.004 0.018 0.001
H 0.260 -1.090 -3.155 0.002 0.011 0.028
H -2.554 -2.145 -0.903 -0.021 0.002 0.009
H -0.901 -2.769 -0.790 -0.009 0.011 -0.014
H -1.668 -2.558 -2.375 0.001 0.000 0.004
H -2.986 0.165 -1.844 0.006 -0.001 0.000
H -2.087 -0.278 -3.304 0.000 0.001 0.000
H -1.646 1.169 -2.389 0.010 0.018 -0.003

# CS(=O)(=O)C=C=CC(F)(F)F

16
positions, forces
C -0.645 2.269 -0.931 0.028 -0.034 0.005
S -1.194 0.658 -1.400 0.168 0.110 -0.306
O -2.148 0.211 -0.436 0.012 -0.054 0.044
O -1.505 0.675 -2.796 -0.043 0.011 0.054
C 0.277 -0.317 -1.221 2.882 0.276 -3.020
C 0.394 -1.103 -0.191 0.171 0.126 -0.353
C 0.462 -1.868 0.862 0.028 -0.074 0.082
C 1.087 -1.395 2.137 -0.013 0.030 -0.003
F 2.146 -2.145 2.455 0.014 -0.011 0.000
F 1.497 -0.129 2.059 -0.013 -0.026 0.007
F 0.223 -1.485 3.150 0.002 0.008 -0.001
H 0.155 2.580 -1.597 -0.012 -0.017 0.012
H -0.319 2.239 0.104 -0.004 0.008 -0.008
H -1.508 2.920 -1.046 -0.013 0.003 -0.001
H 1.230 -0.214 -2.249 -3.203 -0.362 3.482
H 0.072 -2.876 0.862 -0.004 0.007 0.006